Calculated conformers (gas phase, atoms numbered as in the SMILES, hydrogens last, ±0.4 kJ/mol):

C=C[C@@H]1N[C@H]1c1ccc(C#N)cc1:

conformer: shape, energy above the lowest (kJ/mol)
- 1: C1-C2-C3-N4 -8°; N4-C5-C6-C7 -167°, 0.00
- 2: C1-C2-C3-N4 97°; N4-C5-C6-C7 13°, 3.79
- 3: C1-C2-C3-N4 -148°; N4-C5-C6-C7 -48°, 8.83
- 4: C1-C2-C3-N4 -148°; N4-C5-C6-C7 107°, 9.06
- 5: C1-C2-C3-N4 -7°; N4-C5-C6-C7 -71°, 10.22

CS[C@@H]1CC(=O)OC1=O:

- 1: C1-S2-C3-C4 177°, 0.00
- 2: C1-S2-C3-C4 69°, 6.71
- 3: C1-S2-C3-C4 -64°, 11.31
- 4: C1-S2-C3-C4 -70°, 11.40